Proton affinities, computed (gas phase, 298.15 K, machine-learned potential, ±0.6 kcal/mol)

CC(=O)C1CCN(N)C(=O)C1:

ion formed: atom; proton affinity (kcal/mol)
CC(=O)C1CCN(N)C(=[OH+])C1: O; 225.1
CC(=O)C1CCN([NH3+])C(=O)C1: N; 217.0
CC(=[OH+])C1CCN(N)C(=O)C1: O; 193.9

CC(=O)C1CCN(O)C(=O)C1:

CC(=O)C1CCN(O)C(=[OH+])C1: O; 216.6
CC(=[OH+])C1CCN(O)C(=O)C1: O; 193.7

CC(=O)C1CCN([N+](=O)[O-])C(=O)C1:

CC(=O)C1CCN([N+](=O)[O-])C(=[OH+])C1: O; 210.9
CC(=[OH+])C1CCN([N+](=O)[O-])C(=O)C1: O; 195.7

CC(=O)C1CCNC(=O)C1:

CC(=O)C1CCNC(=[OH+])C1: O; 220.3
CC(=[OH+])C1CCNC(=O)C1: O; 194.3

CC(=O)N1CCC(Br)CC1=O:

CC(=O)N1CCC(Br)CC1=[OH+]: O; 213.8
CC(=[OH+])N1CCC(Br)CC1=O: O; 210.8

CC(=O)N1CCC(C(=O)O)CC1=O:

CC(=O)N1CCC(C(=O)O)CC1=[OH+]: O; 217.4
CC(=[OH+])N1CCC(C(=O)O)CC1=O: O; 212.9
CC(=O)N1CCC(C(O)=[OH+])CC1=O: O; 197.7

CC(=O)N1CCC(C(C)(C)C)CC1=O:

CC(=O)N1CCC(C(C)(C)C)CC1=[OH+]: O; 218.9
CC(=[OH+])N1CCC(C(C)(C)C)CC1=O: O; 217.7

CC(=O)N1CCC(C(F)(F)F)CC1=O:

CC(=O)N1CCC(C(F)(F)F)CC1=[OH+]: O; 211.4
CC(=[OH+])N1CCC(C(F)(F)F)CC1=O: O; 210.8

CC(=O)N1CCC(C2CC2)CC1=O:

CC(=O)N1CCC(C2CC2)CC1=[OH+]: O; 218.0
CC(=[OH+])N1CCC(C2CC2)CC1=O: O; 216.9

CC(=O)N1CCC(C=O)CC1=O:

CC(=O)N1CCC(C=O)CC1=[OH+]: O; 216.4
CC(=[OH+])N1CCC(C=O)CC1=O: O; 213.9
CC(=O)N1CCC(C=[OH+])CC1=O: O; 182.3

CC(=O)N1CCC(CN)CC1=O:

CC(=O)N1CCC(CN)CC1=[OH+]: O; 221.5
CC(=O)N1CCC(C[NH3+])CC1=O: N; 221.3
CC(=[OH+])N1CCC(CN)CC1=O: O; 220.8

CC(=O)N1CCC(Cc2ccccc2)CC1=O:

CC(=O)N1CCC(Cc2ccccc2)CC1=[OH+]: O; 218.5
CC(=[OH+])N1CCC(Cc2ccccc2)CC1=O: O; 217.4